Conformers (computed, gas phase, atoms numbered as in the SMILES, hydrogens last, from a machine-learned potential, ±0.4 kJ/mol)

**CCC(=O)N(C)CCN**

conformer: shape | energy above the lowest (kJ/mol)
- 1: C1-C2-C3-O4 1°; C2-C3-N5-C6 -16°; C3-N5-C7-C8 92°; N5-C7-C8-N9 -47°; C7-C8-N9-H22 -52° | 0.00
- 2: C1-C2-C3-O4 -1°; C2-C3-N5-C6 -180°; C3-N5-C7-C8 102°; N5-C7-C8-N9 -60°; C7-C8-N9-H22 67° | 1.13
- 3: C1-C2-C3-O4 0°; C2-C3-N5-C6 -9°; C3-N5-C7-C8 79°; N5-C7-C8-N9 64°; C7-C8-N9-H22 -169° | 3.18
- 4: C1-C2-C3-O4 -99°; C2-C3-N5-C6 -178°; C3-N5-C7-C8 102°; N5-C7-C8-N9 -61°; C7-C8-N9-H22 67° | 4.86
- 5: C1-C2-C3-O4 0°; C2-C3-N5-C6 -10°; C3-N5-C7-C8 84°; N5-C7-C8-N9 -179°; C7-C8-N9-H22 61° | 5.86

**CCC(=O)N(C)CCO**

- 1: C1-C2-C3-O4 88°; C2-C3-N5-C6 5°; C3-N5-C7-C8 -87°; N5-C7-C8-O9 66°; C7-C8-O9-H22 0°; hydrogen bond O9-H···O4 1.89 Å | 0.00
- 2: C1-C2-C3-O4 -103°; C2-C3-N5-C6 7°; C3-N5-C7-C8 -86°; N5-C7-C8-O9 70°; C7-C8-O9-H22 -6°; hydrogen bond O9-H···O4 1.88 Å | 1.19
- 3: C1-C2-C3-O4 0°; C2-C3-N5-C6 -9°; C3-N5-C7-C8 81°; N5-C7-C8-O9 64°; C7-C8-O9-H22 -174° | 3.04
- 4: C1-C2-C3-O4 0°; C2-C3-N5-C6 -179°; C3-N5-C7-C8 101°; N5-C7-C8-O9 -60°; C7-C8-O9-H22 65° | 4.38
- 5: C1-C2-C3-O4 1°; C2-C3-N5-C6 7°; C3-N5-C7-C8 85°; N5-C7-C8-O9 59°; C7-C8-O9-H22 -74° | 4.54